## Tautomeric equilibria, calculated (isolated molecules, 298.15 K, from a machine-learned potential, ±0.5 kcal/mol)

tautomer A,tautomer B,ΔH (A to B) (kcal/mol),ΔG (A to B) (kcal/mol),B at equilibrium (%)
Nc1ccc(C[N+](=O)[O-])cc1,Nc1ccc(C=[N+]([O-])O)cc1,7.4,7.7,<1